Proton affinities (calculated, isolated molecules, 298.15 K, from a machine-learned potential, ±0.4 kcal/mol)

**C1CCNCNC1**

ion formed,atom,proton affinity (kcal/mol)
C1CC[NH2+]CNC1,N,231.1

**C1CCNCSCC1**

ion formed,atom,proton affinity (kcal/mol)
C1CC[NH2+]CSCC1,N,225.2